**Bond dissociation enthalpies (computed, isolated molecules, 298.15 K, some bonds left out, ±0.5 kcal/mol)**

ClN1CCN(C2CC2)CC1

| bond | radicals formed | bond dissociation enthalpy (kcal/mol) |
| --- | --- | --- |
| C-H | ClN1CCN(C2[CH]C2)CC1 + [H] | 109.6 |
| C-H | ClN1CCN([C]2CC2)CC1 + [H] | 100.0 |
| C-H | ClN1C[CH]N(C2CC2)CC1 + [H] | 93.5 |
| C-N | ClN1CC[N]CC1 + [CH]1CC1 | 92.6 |
| Cl-N | [Cl] + C1CN(C2CC2)CC[N]1 | 59.4 |

C=CCOC(=O)c1cccc(CC)c1

| bond | radicals formed | bond dissociation enthalpy (kcal/mol) |
| --- | --- | --- |
| C-H | C=CCOC(=O)c1[c]ccc(CC)c1 + [H] | 113.8 |
| C-H | C=CCOC(=O)c1[c]c(CC)ccc1 + [H] | 113.3 |
| C-H | C=CCOC(=O)c1c[c]cc(CC)c1 + [H] | 112.7 |
| C-H | C=CCOC(=O)c1cc[c]c(CC)c1 + [H] | 112.6 |
| C-H | [CH]=CCOC(=O)c1cccc(CC)c1 + [H] | 111.2 |
| C-H | C=[C]COC(=O)c1cccc(CC)c1 + [H] | 109.7 |
| C-C | C=CCO[C]=O + CCc1c[c]ccc1 | 107.6 |
| C-C | C=CCOC(=O)c1c[c]ccc1 + [CH2]C | 102.6 |
| C-H | [CH2]Cc1cccc(C(=O)OCC=C)c1 + [H] | 101.7 |
| C-O | C=CC[O] + CCc1cccc([C]=O)c1 | 100.3 |
| C-C | [CH]=C + [CH2]OC(=O)c1cccc(CC)c1 | 99.2 |
| C-H | C=CCOC(=O)c1cccc([CH]C)c1 + [H] | 87.6 |
| C-H | C=C[CH]OC(=O)c1cccc(CC)c1 + [H] | 83.0 |
| C-C | [CH2]c1cccc(C(=O)OCC=C)c1 + [CH3] | 77.9 |
| C-O | [CH2]C=C + CCc1cccc(C([O])=O)c1 | 73.7 |

CC(=O)CC(=O)C1CO1

| bond | radicals formed | bond dissociation enthalpy (kcal/mol) |
| --- | --- | --- |
| C-H | CC(=O)CC(=O)C1[CH]O1 + [H] | 105.3 |
| C-H | CC(=O)CC(=O)[C]1CO1 + [H] | 98.8 |
| C-H | [CH2]C(=O)CC(=O)C1CO1 + [H] | 96.4 |
| C-H | CC(=O)[CH]C(=O)C1CO1 + [H] | 92.4 |
| C-C | CC(=O)C[C]=O + [CH]1CO1 | 90.4 |
| C-C | [CH3] + O=[C]CC(=O)C1CO1 | 86.5 |
| C-C | [CH2]C(C)=O + O=[C]C1CO1 | 80.2 |
| C-C | C[C]=O + [CH2]C(=O)C1CO1 | 77.1 |

CC(C)(C)c1cccc(NC(=O)CC(=O)O)c1

| bond | radicals formed | bond dissociation enthalpy (kcal/mol) |
| --- | --- | --- |
| C-H | CC(C)(C)c1cc[c]c(NC(=O)CC(=O)O)c1 + [H] | 113.7 |
| C-N | CC(C)(C)c1c[c]ccc1 + [NH]C(=O)CC(=O)O | 113.1 |
| C-H | CC(C)(C)c1c[c]cc(NC(=O)CC(=O)O)c1 + [H] | 112.5 |
| C-H | CC(C)(C)c1[c]ccc(NC(=O)CC(=O)O)c1 + [H] | 112.0 |
| O-H | CC(C)(C)c1cccc(NC(=O)CC([O])=O)c1 + [H] | 111.8 |
| C-H | CC(C)(C)c1[c]c(NC(=O)CC(=O)O)ccc1 + [H] | 111.7 |
| C-O | CC(C)(C)c1cccc(NC(=O)C[C]=O)c1 + [OH] | 110.4 |
| C-H | [CH2]C(C)(C)c1cccc(NC(=O)CC(=O)O)c1 + [H] | 102.4 |
| C-C | C[C](C)C + O=C(O)CC(=O)Nc1c[c]ccc1 | 98.7 |
| N-H | CC(C)(C)c1cccc([N]C(=O)CC(=O)O)c1 + [H] | 97.6 |
| C-H | CC(C)(C)c1cccc(NC(=O)[CH]C(=O)O)c1 + [H] | 92.3 |
| C-C | [CH2]C(=O)Nc1cccc(C(C)(C)C)c1 + O=[C]O | 89.3 |
| C-N | CC(C)(C)c1cccc([NH])c1 + O=[C]CC(=O)O | 87.2 |
| C-C | CC(C)(C)c1cccc(N[C]=O)c1 + [CH2]C(=O)O | 84.0 |
| C-C | [CH3] + C[C](C)c1cccc(NC(=O)CC(=O)O)c1 | 76.1 |